Vibrations (computed, isolated molecules, harmonic)

CP(C)c1ccc([N+](=O)[O-])cc1Cl, C8H9ClNO2P:

Vibrational wavenumbers, cm⁻¹: 44, 61, 74, 145, 166, 179, 183, 192, 238, 268, 284, 300, 348, 359, 449, 452, 524, 537, 559, 678, 694, 715, 729, 754, 779, 833, 851, 886, 901, 921, 926, 970, 987, 1054, 1128, 1147, 1158, 1275, 1308, 1316, 1332, 1384, 1406, 1468, 1470, 1480, 1485, 1494, 1580, 1623, 1639, 3029, 3036, 3117, 3122, 3129, 3146, 3211, 3236, 3238
Zero-point energy: 419 kJ/mol
Entropy at 298.15 K (vibrations below 60 cm^-1 counted as 60): 478.9 J/(mol K)
Rotational constants (GHz): 1.132, 0.372, 0.293

CP(C)c1ccc2c(OC(=O)c3ncon3)ncnc2c1, C13H11N4O3P:

Vibrational wavenumbers, cm⁻¹: 10, 20, 32, 43, 57, 75, 131, 137, 165, 179, 200, 204, 231, 251, 267, 281, 297, 323, 349, 380, 432, 479, 517, 522, 555, 596, 627, 634, 639, 656, 678, 691, 732, 753, 800, 805, 827, 830, 872, 887, 889, 908, 910, 919, 933, 938, 968, 978, 981, 989, 997, 1054, 1100, 1129, 1143, 1176, 1187, 1265, 1295, 1308, 1315, 1326, 1332, 1372, 1396, 1420, 1437, 1465, 1468, 1469, 1478, 1483, 1506, 1519, 1577, 1594, 1631, 1662, 1839, 3030, 3033, 3121, 3123, 3131, 3132, 3173, 3200, 3207, 3208, 3282
Zero-point energy: 605 kJ/mol
Entropy at 298.15 K (vibrations below 60 cm^-1 counted as 60): 586.7 J/(mol K)
Rotational constants (GHz): 0.620, 0.129, 0.114

CP(C)c1ccc2cc(N)ccc2c1CONc1cnc(O)nc1, C17H19N4O2P:

Vibrational wavenumbers, cm⁻¹: 27, 31, 32, 54, 60, 71, 79, 130, 141, 151, 173, 188, 209, 230, 239, 245, 272, 285, 295, 304, 342, 349, 373, 389, 398, 425, 432, 466, 477, 492, 508, 520, 529, 553, 554, 588, 601, 632, 660, 668, 687, 688, 723, 737, 773, 784, 788, 811, 812, 827, 832, 860, 872, 886, 890, 898, 913, 940, 964, 969, 970, 980, 985, 993, 1034, 1058, 1076, 1096, 1125, 1150, 1180, 1187, 1200, 1211, 1238, 1267, 1272, 1282, 1312, 1319, 1330, 1354, 1371, 1374, 1379, 1411, 1422, 1426, 1448, 1449, 1466, 1467, 1477, 1482, 1493, 1501, 1511, 1550, 1612, 1621, 1636, 1650, 1662, 1683, 3025, 3031, 3065, 3112, 3116, 3125, 3127, 3128, 3163, 3168, 3174, 3184, 3186, 3194, 3214, 3503, 3564, 3664, 3802
Zero-point energy: 898 kJ/mol
Entropy at 298.15 K (vibrations below 60 cm^-1 counted as 60): 645.6 J/(mol K)
Rotational constants (GHz): 0.364, 0.189, 0.175

CP(C)c1ccc2ccccc2n1, C11H12NP:

Vibrational wavenumbers, cm⁻¹: 30, 74, 129, 169, 178, 181, 202, 251, 277, 308, 362, 396, 428, 480, 529, 537, 599, 632, 676, 690, 737, 761, 780, 799, 830, 836, 864, 885, 890, 922, 959, 970, 974, 991, 1001, 1035, 1114, 1158, 1164, 1168, 1230, 1280, 1313, 1321, 1330, 1361, 1408, 1454, 1458, 1462, 1476, 1477, 1492, 1538, 1596, 1637, 1664, 3031, 3040, 3120, 3129, 3130, 3145, 3174, 3175, 3188, 3192, 3201, 3210
Zero-point energy: 528 kJ/mol
Entropy at 298.15 K (vibrations below 60 cm^-1 counted as 60): 450.9 J/(mol K)
Rotational constants (GHz): 1.760, 0.422, 0.356

CP(C)c1ccc2cnccc2c1, C11H12NP:

Vibrational wavenumbers, cm⁻¹: 32, 76, 146, 157, 179, 196, 208, 225, 290, 310, 344, 387, 428, 477, 534, 535, 594, 661, 664, 690, 724, 791, 799, 806, 828, 844, 868, 884, 914, 926, 950, 963, 969, 984, 993, 1056, 1102, 1156, 1188, 1231, 1277, 1292, 1316, 1330, 1357, 1374, 1416, 1431, 1465, 1468, 1477, 1479, 1496, 1524, 1612, 1618, 1669, 3030, 3032, 3117, 3118, 3131, 3131, 3147, 3169, 3171, 3182, 3188, 3199
Zero-point energy: 528 kJ/mol
Entropy at 298.15 K (vibrations below 60 cm^-1 counted as 60): 450.1 J/(mol K)
Rotational constants (GHz): 1.991, 0.373, 0.342

CP(C)c1ccc2ncsc2c1, C9H10NPS:

Vibrational wavenumbers, cm⁻¹: 32, 82, 149, 175, 194, 196, 214, 223, 286, 330, 356, 414, 432, 523, 529, 611, 620, 683, 690, 724, 753, 764, 823, 829, 833, 857, 883, 898, 910, 917, 968, 980, 1070, 1129, 1156, 1228, 1283, 1317, 1323, 1333, 1337, 1415, 1465, 1468, 1473, 1477, 1480, 1507, 1584, 1633, 3030, 3032, 3116, 3117, 3130, 3130, 3178, 3186, 3208, 3221
Zero-point energy: 442 kJ/mol
Entropy at 298.15 K (vibrations below 60 cm^-1 counted as 60): 443.2 J/(mol K)
Rotational constants (GHz): 1.890, 0.388, 0.351